Vibrations of CC(=O)[C@@]1(NN)[C@H](N)C[C@H]1Cl, C6H12ClN3O, computed (gas phase, harmonic)

Vibrational wavenumbers, cm⁻¹: 76, 98, 112, 135, 150, 155, 197, 224, 238, 261, 298, 322, 366, 439, 458, 479, 574, 598, 638, 705, 799, 855, 864, 916, 932, 958, 982, 1002, 1014, 1072, 1101, 1107, 1137, 1150, 1209, 1232, 1253, 1263, 1292, 1306, 1315, 1350, 1382, 1393, 1471, 1478, 1478, 1529, 1654, 1679, 1765, 3059, 3080, 3095, 3113, 3139, 3156, 3168, 3465, 3483, 3504, 3575, 3584
Zero-point energy: 119.9 kcal/mol
Entropy at 298.15 K (vibrations below 60 cm^-1 counted as 60): 451.6 J/(mol K)
Rotational constants (GHz): 1.129, 0.911, 0.711